Conformers, calculated (isolated molecules, atoms numbered as in the SMILES, hydrogens last, from a machine-learned potential, ±0.1 kcal/mol)

COCC1=C[C@H](Br)C1:

conformer,shape,ΔE (kcal/mol)
1,C1-O2-C3-C4 -67°; O2-C3-C4-C5 131°,0.00
2,C1-O2-C3-C4 68°; O2-C3-C4-C5 -127°,0.40
3,C1-O2-C3-C4 -177°; O2-C3-C4-C5 -131°,0.54
4,C1-O2-C3-C4 79°; O2-C3-C4-C5 7°,0.56
5,C1-O2-C3-C4 -79°; O2-C3-C4-C5 -8°,0.75

17
COCC1=C[C@H](Br)C1 conformer 1, 0.00 kcal/mol
C -1.10 2.10 0.04
O -1.25 1.24 1.14
C -0.04 0.57 1.46
C 0.37 -0.39 0.40
C 1.50 -0.64 -0.28
C 0.92 -1.80 -1.02
Br 0.89 -1.61 -2.96
C -0.43 -1.47 -0.30
H -2.06 2.59 -0.11
H -0.82 1.56 -0.87
H -0.34 2.87 0.24
H 0.77 1.30 1.64
H -0.23 0.04 2.39
H 2.49 -0.20 -0.28
H 1.34 -2.78 -0.83
H -1.20 -1.11 -0.98
H -0.82 -2.27 0.32

17
COCC1=C[C@H](Br)C1 conformer 2, 0.40 kcal/mol
C 0.79 -0.98 -2.07
O 0.09 0.24 -2.09
C -0.98 0.26 -1.16
C -0.50 0.25 0.25
C -0.76 -0.51 1.33
C 0.24 0.22 2.19
Br -0.50 1.12 3.75
C 0.50 1.14 0.96
H 1.54 -0.93 -2.85
H 1.27 -1.16 -1.11
H 0.11 -1.82 -2.28
H -1.53 1.18 -1.36
H -1.65 -0.59 -1.33
H -1.41 -1.34 1.54
H 1.09 -0.35 2.56
H 0.19 2.17 1.11
H 1.52 1.12 0.57

17
COCC1=C[C@H](Br)C1 conformer 3, 0.54 kcal/mol
C -0.62 1.36 -2.60
O -0.07 1.05 -1.34
C -0.40 -0.26 -0.94
C 0.15 -0.49 0.42
C 0.87 -1.46 0.99
C 0.94 -0.75 2.31
Br 0.13 -1.70 3.81
C 0.05 0.35 1.67
H -1.72 1.29 -2.58
H -0.33 2.38 -2.85
H -0.25 0.68 -3.37
H -1.49 -0.37 -0.92
H -0.00 -1.00 -1.65
H 1.29 -2.40 0.65
H 1.92 -0.44 2.66
H -0.95 0.41 2.11
H 0.49 1.34 1.63

17
COCC1=C[C@H](Br)C1 conformer 4, 0.56 kcal/mol
C 2.06 -0.12 1.53
O 0.75 -0.41 1.96
C -0.21 0.43 1.37
C -0.55 0.04 -0.02
C -0.25 -1.01 -0.81
C -1.14 -0.55 -1.92
Br -0.26 -0.17 -3.62
C -1.46 0.70 -1.05
H 2.34 0.91 1.80
H 2.16 -0.23 0.45
H 2.73 -0.81 2.03
H -1.11 0.37 1.99
H 0.13 1.47 1.39
H 0.38 -1.88 -0.70
H -1.99 -1.18 -2.17
H -1.08 1.63 -1.47
H -2.50 0.82 -0.77

COCC1=C[C@H](F)C1:

conformer,shape,ΔE (kcal/mol)
1,C1-O2-C3-C4 -69°; O2-C3-C4-C5 135°,0.00
2,C1-O2-C3-C4 78°; O2-C3-C4-C5 8°,0.42
3,C1-O2-C3-C4 -78°; O2-C3-C4-C5 -6°,0.53
4,C1-O2-C3-C4 -178°; O2-C3-C4-C5 -133°,0.59

17
COCC1=C[C@H](F)C1 conformer 1, 0.00 kcal/mol
C -2.35 -0.29 -0.39
O -1.45 -0.15 -1.47
C -0.24 -0.84 -1.24
C 0.56 -0.22 -0.16
C 1.24 -0.67 0.91
C 1.81 0.68 1.23
F 1.49 1.19 2.48
C 0.95 1.23 0.06
H -3.26 0.24 -0.66
H -1.94 0.13 0.53
H -2.59 -1.35 -0.22
H 0.31 -0.80 -2.18
H -0.43 -1.90 -1.01
H 1.39 -1.65 1.35
H 2.89 0.79 1.10
H 0.14 1.87 0.42
H 1.48 1.73 -0.75

17
COCC1=C[C@H](F)C1 conformer 2, 0.42 kcal/mol
C 2.30 -0.87 0.73
O 1.95 -0.56 -0.61
C 0.62 -0.91 -0.90
C -0.37 0.07 -0.37
C -0.28 1.28 0.21
C -1.77 1.49 0.19
F -2.38 1.66 1.42
C -1.89 0.05 -0.39
H 3.34 -0.56 0.86
H 2.22 -1.94 0.91
H 1.68 -0.34 1.45
H 0.53 -0.96 -1.98
H 0.38 -1.91 -0.51
H 0.54 1.90 0.51
H -2.14 2.28 -0.47
H -2.35 -0.64 0.32
H -2.37 -0.04 -1.36

17
COCC1=C[C@H](F)C1 conformer 3, 0.53 kcal/mol
C 1.80 -0.76 1.63
O 0.87 -1.64 1.03
C 0.58 -1.28 -0.29
C -0.38 -0.14 -0.40
C -1.12 0.55 0.49
C -1.60 1.52 -0.55
F -2.97 1.57 -0.74
C -0.84 0.66 -1.60
H 1.96 -1.11 2.65
H 2.76 -0.78 1.09
H 1.43 0.27 1.66
H 0.14 -2.16 -0.77
H 1.49 -1.03 -0.85
H -1.26 0.49 1.56
H -1.25 2.54 -0.46
H -1.53 0.13 -2.27
H -0.08 1.17 -2.18

17
COCC1=C[C@H](F)C1 conformer 4, 0.59 kcal/mol
C -1.69 1.04 2.20
O -0.69 0.89 1.22
C -0.94 -0.23 0.40
C 0.17 -0.35 -0.58
C 0.24 -0.54 -1.90
C 1.74 -0.39 -1.92
F 2.45 -1.49 -2.38
C 1.67 -0.26 -0.38
H -1.41 1.89 2.82
H -2.67 1.22 1.75
H -1.76 0.15 2.83
H -1.90 -0.13 -0.12
H -0.99 -1.14 1.02
H -0.49 -0.69 -2.69
H 2.12 0.48 -2.45
H 2.12 -1.11 0.12
H 2.04 0.67 0.05

COCC1=C[C@H](O)C1:

conformer,shape,ΔE (kcal/mol)
1,C1-O2-C3-C4 -68°; O2-C3-C4-C5 133°; C5-C6-O7-H16 -44°,0.00
2,C1-O2-C3-C4 177°; O2-C3-C4-C5 132°; C5-C6-O7-H16 -46°,0.06
3,C1-O2-C3-C4 68°; O2-C3-C4-C5 -127°; C5-C6-O7-H16 -45°,0.27
4,C1-O2-C3-C4 -68°; O2-C3-C4-C5 132°; C5-C6-O7-H16 177°,0.69
5,C1-O2-C3-C4 67°; O2-C3-C4-C5 -126°; C5-C6-O7-H16 -180°,1.10

18
COCC1=C[C@H](O)C1 conformer 1, 0.00 kcal/mol
C 2.18 0.30 -1.15
O 2.15 0.56 0.23
C 1.35 -0.38 0.92
C -0.10 -0.26 0.60
C -1.06 -1.14 0.27
C -2.15 -0.09 0.30
O -2.93 0.10 -0.85
C -1.02 0.94 0.60
H 2.56 -0.71 -1.35
H 2.85 1.03 -1.60
H 1.19 0.39 -1.61
H 1.51 -0.18 1.98
H 1.70 -1.40 0.72
H -1.08 -2.21 0.11
H -2.86 -0.20 1.12
H -2.34 0.11 -1.61
H -1.09 1.49 1.54
H -0.86 1.65 -0.22

18
COCC1=C[C@H](O)C1 conformer 2, 0.06 kcal/mol
C -2.63 1.50 -0.83
O -1.52 0.63 -0.77
C -0.63 1.00 0.26
C 0.47 0.01 0.31
C 1.81 0.10 0.37
C 2.00 -1.39 0.55
O 2.79 -2.08 -0.39
C 0.44 -1.50 0.41
H -3.27 1.16 -1.64
H -3.19 1.48 0.11
H -2.31 2.53 -1.02
H -0.23 2.01 0.08
H -1.16 1.02 1.22
H 2.51 0.93 0.34
H 2.36 -1.68 1.53
H 2.53 -1.79 -1.26
H 0.13 -2.01 -0.51
H -0.09 -1.93 1.26

18
COCC1=C[C@H](O)C1 conformer 3, 0.27 kcal/mol
C 0.99 -2.22 0.83
O 1.42 -1.01 1.41
C 1.58 0.01 0.44
C 0.27 0.45 -0.12
C -0.23 0.58 -1.36
C -1.62 0.94 -0.87
O -2.18 2.16 -1.28
C -1.02 0.84 0.57
H 1.72 -2.59 0.10
H 0.90 -2.94 1.64
H 0.02 -2.11 0.34
H 2.25 -0.31 -0.36
H 2.05 0.84 0.97
H 0.18 0.43 -2.35
H -2.38 0.18 -1.07
H -1.50 2.84 -1.19
H -1.00 1.81 1.08
H -1.46 0.10 1.24

18
COCC1=C[C@H](O)C1 conformer 4, 0.69 kcal/mol
C -1.67 1.91 -0.10
O -1.37 1.37 1.17
C 0.01 1.10 1.33
C 0.46 -0.01 0.45
C 1.50 -0.20 -0.39
C 1.14 -1.64 -0.66
O 0.91 -1.90 -2.02
C -0.11 -1.40 0.25
H -2.74 2.09 -0.12
H -1.40 1.22 -0.90
H -1.13 2.85 -0.26
H 0.60 2.00 1.13
H 0.14 0.83 2.37
H 2.31 0.42 -0.72
H 1.85 -2.36 -0.24
H 0.73 -2.84 -2.12
H -0.19 -2.03 1.14
H -1.04 -1.43 -0.31